# Computed proton affinities (isolated molecules, 298.15 K, from a machine-learned potential, ±0.6 kcal/mol)

## Oc1cccc(-c2ccccc2)c1O

ion formed,atom,proton affinity (kcal/mol)
Oc1cccc(-c2ccccc2)c1[OH2+],O,186.6
Oc1c([OH2+])cccc1-c1ccccc1,O,185.0

## NC(=O)N1CCC(C=O)CC1=O

ion formed,atom,proton affinity (kcal/mol)
NC(=[OH+])N1CCC(C=O)CC1=O,O,215.7
NC(=O)N1CCC(C=O)CC1=[OH+],O,212.1
NC(=O)N1CCC(C=[OH+])CC1=O,O,192.9

## COC(=O)CC(=O)C=C[N+](=O)[O-]

ion formed,atom,proton affinity (kcal/mol)
COC(=[OH+])CC(=O)C=C[N+](=O)[O-],O,201.0

## CN(C)c1ccc2ccc(CO)cc2n1

ion formed,atom,proton affinity (kcal/mol)
CN(C)c1ccc2ccc(CO)cc2[nH+]1,N,240.5
C[NH+](C)c1ccc2ccc(CO)cc2n1,N,226.4
CN(C)c1ccc2ccc(C[OH2+])cc2n1,O,197.6